Computed enthalpies of isomers (isolated molecules, 298.15 K)

**C11H9FO4 (±0.3 kcal/mol)**

isomer: relative enthalpy (kcal/mol)
- O=C(O)COC(=O)/C=C/c1ccc(F)cc1: 0.0
- O=C(O)COC(=O)/C=C\c1ccc(F)cc1: 4.2

**C6H11N5O (±0.5 kcal/mol)**

- CN[C@H](CO)c1ncc(N)nn1: 0.0
- CN(C)CC(=O)c1nnn(C)n1: 17.2
- C=Cn1nnnc1N(C)CCO: 27.6

**C7H14BNO3 (±0.2 kcal/mol)**

- OB(O)[C@]12CCCN[C@H]1COC2: 0.0
- OB(O)[C@]12CCCN[C@@H]1COC2: 0.9